**Geometry, computed (isolated molecules, Å, at the energy minimum)**

**C/C(=C\CC(=O)O)C(N)=O, C6H9NO3**

19
C/C(=C\CC(=O)O)C(N)=O
C -0.74 0.63 1.91
C 0.32 0.08 1.00
C 0.12 -0.49 -0.19
C -1.19 -0.63 -0.90
C -1.08 -0.23 -2.35
O -0.07 0.11 -2.91
O -2.27 -0.30 -2.97
C 1.70 0.12 1.58
N 2.73 0.16 0.69
O 1.89 0.11 2.79
H -0.66 0.16 2.88
H -0.58 1.70 2.07
H -1.74 0.48 1.52
H 0.97 -0.90 -0.72
H -1.53 -1.67 -0.89
H -1.99 -0.04 -0.45
H -2.12 -0.04 -3.88
H 2.57 0.45 -0.25
H 3.65 0.28 1.08

Rotational constants (GHz): 2.933, 0.619, 0.530

**CP(C)COCOCC(C)(C)C, C9H21O2P**

33
CP(C)COCOCC(C)(C)C
C -3.01 0.14 0.38
P -2.99 1.71 -0.57
C -3.78 1.13 -2.12
C -1.22 1.70 -1.10
O -0.86 0.49 -1.75
C 0.51 0.41 -2.01
O 1.29 0.35 -0.85
C 1.09 -0.84 -0.10
C 1.91 -0.79 1.17
C 3.39 -0.67 0.83
C 1.47 0.40 2.03
C 1.66 -2.08 1.94
H -4.03 -0.10 0.66
H -2.59 -0.69 -0.19
H -2.44 0.26 1.31
H -3.72 1.91 -2.88
H -3.30 0.23 -2.50
H -4.83 0.93 -1.92
H -0.60 1.86 -0.22
H -1.06 2.55 -1.78
H 0.86 1.29 -2.55
H 0.64 -0.50 -2.61
H 1.38 -1.70 -0.71
H 0.03 -0.94 0.15
H 3.72 -1.51 0.23
H 3.59 0.25 0.28
H 3.99 -0.65 1.75
H 1.64 1.34 1.50
H 0.41 0.33 2.27
H 2.04 0.43 2.96
H 2.24 -2.10 2.86
H 0.61 -2.19 2.20
H 1.95 -2.95 1.34

Rotational constants (GHz): 1.463, 0.369, 0.334

**O=C1OC[C@@H](Oc2ccccc2)[C@@H]1c1cccs1, C14H12O3S**

30
O=C1OC[C@@H](Oc2ccccc2)[C@@H]1c1cccs1
O -0.35 3.21 1.40
C 0.31 2.41 0.80
O 1.65 2.54 0.65
C 2.18 1.46 -0.13
C 1.13 0.36 -0.07
O 1.40 -0.38 1.11
C 0.65 -1.50 1.35
C -0.25 -2.05 0.44
C -0.94 -3.21 0.78
C -0.75 -3.82 2.01
C 0.15 -3.25 2.92
C 0.85 -2.10 2.59
C -0.16 1.16 0.07
C -0.75 1.54 -1.26
C -0.66 2.73 -1.92
C -1.30 2.71 -3.20
C -1.86 1.50 -3.47
S -1.63 0.39 -2.19
H 2.33 1.80 -1.16
H 3.12 1.15 0.31
H 1.16 -0.28 -0.95
H -0.41 -1.61 -0.53
H -1.64 -3.64 0.07
H -1.29 -4.72 2.27
H 0.31 -3.71 3.88
H 1.55 -1.65 3.28
H -0.89 0.64 0.69
H -0.17 3.60 -1.51
H -1.34 3.55 -3.87
H -2.41 1.20 -4.35

Rotational constants (GHz): 0.614, 0.279, 0.214